Computed conformers (isolated molecules, atoms numbered as in the SMILES, hydrogens last, from a machine-learned potential, ±0.4 kJ/mol)

CC(C)[C@@H]1CCN(S)C(=O)C1

conformer: shape | relative energy (kJ/mol)
- 1: C1-C2-C4-C5 177°; C6-N7-S8-H24 163° | 0.00
- 2: C1-C2-C4-C5 -70°; C6-N7-S8-H24 164° | 1.09
- 3: C1-C2-C4-C5 61°; C6-N7-S8-H24 165° | 1.20
- 4: C1-C2-C4-C5 178°; C6-N7-S8-H24 -152° | 12.38

NNc1ccc(CCO)c(Br)c1

- 1: H13-N1-N2-C3 -35°; N1-N2-C3-C4 158°; C5-C6-C7-C8 94°; C6-C7-C8-O9 -62°; C7-C8-O9-H22 63° | 0.00
- 2: H13-N1-N2-C3 93°; N1-N2-C3-C4 -162°; C5-C6-C7-C8 94°; C6-C7-C8-O9 -62°; C7-C8-O9-H22 61° | 3.49
- 3: H13-N1-N2-C3 -34°; N1-N2-C3-C4 158°; C5-C6-C7-C8 92°; C6-C7-C8-O9 -67°; C7-C8-O9-H22 169° | 4.55
- 4: H13-N1-N2-C3 -84°; N1-N2-C3-C4 25°; C5-C6-C7-C8 95°; C6-C7-C8-O9 -179°; C7-C8-O9-H22 -177° | 5.69
- 5: H13-N1-N2-C3 92°; N1-N2-C3-C4 23°; C5-C6-C7-C8 95°; C6-C7-C8-O9 -180°; C7-C8-O9-H22 -177° | 9.06

CS(=O)(=O)[C@@H]1C[C@@H](CO)C(=O)O1

- 1: C1-S2-C5-C6 171°; C6-C7-C8-O9 60°; C7-C8-O9-H22 80° | 0.00
- 2: C1-S2-C5-C6 172°; C6-C7-C8-O9 -178°; C7-C8-O9-H22 -55°; hydrogen bond O9-H···O11 2.14 Å | 2.13
- 3: C1-S2-C5-C6 170°; C6-C7-C8-O9 51°; C7-C8-O9-H22 161° | 4.18
- 4: C1-S2-C5-C6 172°; C6-C7-C8-O9 -62°; C7-C8-O9-H22 -176° | 9.10
- 5: C1-S2-C5-C6 171°; C6-C7-C8-O9 -60°; C7-C8-O9-H22 -72° | 9.65

CS(=O)(=O)CC(=O)C=O

- 1: C1-S2-C5-C6 73°; S2-C5-C6-O7 -84°; C5-C6-C8-O9 15° | 0.00
- 2: C1-S2-C5-C6 107°; S2-C5-C6-O7 113°; C5-C6-C8-O9 -15° | 3.90

CC(=O)N[C@@H](CCC#N)OC(C)=O

- 1: C1-C2-N4-C5 -172°; C2-N4-C5-C6 111°; N4-C5-C6-C7 -64°; C5-C6-C7-C8 74°; N4-C5-O10-C11 -56° | 0.00
- 2: C1-C2-N4-C5 180°; C2-N4-C5-C6 149°; N4-C5-C6-C7 -62°; C5-C6-C7-C8 75°; N4-C5-O10-C11 154° | 1.86
- 3: C1-C2-N4-C5 -168°; C2-N4-C5-C6 -54°; N4-C5-C6-C7 -175°; C5-C6-C7-C8 58°; N4-C5-O10-C11 68° | 2.39
- 4: C1-C2-N4-C5 173°; C2-N4-C5-C6 79°; N4-C5-C6-C7 60°; C5-C6-C7-C8 73°; N4-C5-O10-C11 162° | 7.53
- 5: C1-C2-N4-C5 -15°; C2-N4-C5-C6 149°; N4-C5-C6-C7 -61°; C5-C6-C7-C8 -55°; N4-C5-O10-C11 -58° | 9.25

C=Cc1cccc(S(=O)(=O)NCC(=O)OC)c1

- 1: C1-C2-C3-C4 0°; C6-C7-S8-O9 21°; C7-S8-N11-C12 59°; S8-N11-C12-C13 -90°; N11-C12-C13-O14 -21° | 0.00
- 2: C1-C2-C3-C4 11°; C6-C7-S8-O9 156°; C7-S8-N11-C12 63°; S8-N11-C12-C13 -85°; N11-C12-C13-O14 156° | 2.65
- 3: C1-C2-C3-C4 2°; C6-C7-S8-O9 -167°; C7-S8-N11-C12 86°; S8-N11-C12-C13 155°; N11-C12-C13-O14 -11° | 8.23
- 4: C1-C2-C3-C4 176°; C6-C7-S8-O9 -37°; C7-S8-N11-C12 87°; S8-N11-C12-C13 84°; N11-C12-C13-O14 23° | 8.63
- 5: C1-C2-C3-C4 174°; C6-C7-S8-O9 10°; C7-S8-N11-C12 84°; S8-N11-C12-C13 70°; N11-C12-C13-O14 -153° | 11.66